## Bond dissociation enthalpies, computed (gas phase, 298.15 K, ±2 kJ/mol)

### N#CC1CC(N)OC1=O

bond	radicals formed	bond dissociation enthalpy (kJ/mol)
C-C	[C]#N + NC1C[CH]C(=O)O1	462.0
N-H	N#CC1CC([NH])OC1=O + hydrogen atom ([H])	439.5
C-H	N#CC1[CH]C(N)OC1=O + hydrogen atom ([H])	423.8
C-H	N#CC1C[C](N)OC1=O + hydrogen atom ([H])	404.3
C-N	N#CC1C[CH]OC1=O + amino radical ([NH2])	387.2
C-H	N#C[C]1CC(N)OC1=O + hydrogen atom ([H])	369.4

### N#CC1CC(O)C(=O)O1

bond	radicals formed	bond dissociation enthalpy (kJ/mol)
C-C	[C]#N + O=C1O[CH]CC1O	471.0
O-H	N#CC1CC([O])C(=O)O1 + hydrogen atom ([H])	457.0
C-H	N#CC1[CH]C(O)C(=O)O1 + hydrogen atom ([H])	430.1
C-O	N#CC1C[CH]C(=O)O1 + hydroxyl radical ([OH])	375.6
C-H	N#C[C]1CC(O)C(=O)O1 + hydrogen atom ([H])	374.1
C-H	N#CC1C[C](O)C(=O)O1 + hydrogen atom ([H])	356.6

### N#CC1CC(S)OC1=O

bond	radicals formed	bond dissociation enthalpy (kJ/mol)
C-C	[C]#N + O=C1[CH]CC(S)O1	459.7
C-H	N#CC1[CH]C(S)OC1=O + hydrogen atom ([H])	420.4
C-H	N#CC1C[C](S)OC1=O + hydrogen atom ([H])	396.2
S-H	N#CC1CC([S])OC1=O + hydrogen atom ([H])	372.4
C-H	N#C[C]1CC(S)OC1=O + hydrogen atom ([H])	370.6
C-S	N#CC1C[CH]OC1=O + sulfanyl radical ([SH])	305.7

### N#CC1CC([N+](=O)[O-])C(=O)O1

bond	radicals formed	bond dissociation enthalpy (kJ/mol)
C-C	[C]#N + O=C1O[CH]CC1[N+](=O)[O-]	467.5
C-H	N#CC1[CH]C([N+](=O)[O-])C(=O)O1 + hydrogen atom ([H])	423.5
C-H	N#CC1C[C]([N+](=O)[O-])C(=O)O1 + hydrogen atom ([H])	409.5
C-H	N#C[C]1CC([N+](=O)[O-])C(=O)O1 + hydrogen atom ([H])	377.3
C-N	N#CC1C[CH]C(=O)O1 + O=[N+][O-]	206.6

### N#CC1CC([N+](=O)[O-])OC1=O

bond	radicals formed	bond dissociation enthalpy (kJ/mol)
C-C	[C]#N + O=C1[CH]CC([N+](=O)[O-])O1	455.8
C-H	N#CC1[CH]C([N+](=O)[O-])OC1=O + hydrogen atom ([H])	426.2
C-H	N#CC1C[C]([N+](=O)[O-])OC1=O + hydrogen atom ([H])	412.1
C-H	N#C[C]1CC([N+](=O)[O-])OC1=O + hydrogen atom ([H])	373.2
C-N	N#CC1C[CH]OC1=O + O=[N+][O-]	240.3

### N#CC1CCC(=O)O1

bond	radicals formed	bond dissociation enthalpy (kJ/mol)
C-C	[C]#N + O=C1CC[CH]O1	471.3
C-H	N#CC1[CH]CC(=O)O1 + hydrogen atom ([H])	420.3
C-H	N#CC1C[CH]C(=O)O1 + hydrogen atom ([H])	401.9
C-H	N#C[C]1CCC(=O)O1 + hydrogen atom ([H])	370.6

### NC(=O)C1CC(Br)OC1=O

bond	radicals formed	bond dissociation enthalpy (kJ/mol)
N-H	[NH]C(=O)C1CC(Br)OC1=O + hydrogen atom ([H])	482.5
C-N	amino radical ([NH2]) + O=[C]C1CC(Br)OC1=O	438.7
C-H	NC(=O)C1C[C](Br)OC1=O + hydrogen atom ([H])	413.7
C-H	NC(=O)C1[CH]C(Br)OC1=O + hydrogen atom ([H])	412.3
C-H	NC(=O)[C]1CC(Br)OC1=O + hydrogen atom ([H])	379.6
C-C	N[C]=O + O=C1[CH]CC(Br)O1	352.2
C-Br	NC(=O)C1C[CH]OC1=O + bromine atom ([Br])	287.5

### NC(=O)C1CC(C(=O)O)OC1=O

bond	radicals formed	bond dissociation enthalpy (kJ/mol)
N-H	[NH]C(=O)C1CC(C(=O)O)OC1=O + hydrogen atom ([H])	481.9
O-H	NC(=O)C1CC(C([O])=O)OC1=O + hydrogen atom ([H])	467.6
C-O	NC(=O)C1CC([C]=O)OC1=O + hydroxyl radical ([OH])	459.5
C-N	amino radical ([NH2]) + O=[C]C1CC(C(=O)O)OC1=O	439.5
C-H	NC(=O)C1[CH]C(C(=O)O)OC1=O + hydrogen atom ([H])	420.9
C-H	NC(=O)[C]1CC(C(=O)O)OC1=O + hydrogen atom ([H])	379.4
C-H	NC(=O)C1C[C](C(=O)O)OC1=O + hydrogen atom ([H])	376.5
C-C	NC(=O)C1C[CH]OC1=O + O=[C]O	368.6
C-C	N[C]=O + O=C1[CH]CC(C(=O)O)O1	353.4